# Heats of reaction, calculated (gas phase, 298.15 K, ±2 to 5 kJ/mol)

{"reaction": "O=C(O)c1ccc2cc(-c3ccccc3)oc2c1 + CO -> COC(=O)c1ccc2cc(-c3ccccc3)oc2c1 + O", "type": "esterification with methanol", "reaction_enthalpy_kj_per_mol": -20}
{"reaction": "O=C(O)c1ccc2cc(-c3ccccc3)oc2c1 + O[N+](=O)[O-] -> O=C(O)c1cc([N+](=O)[O-])c2cc(-c3ccccc3)oc2c1 + O", "type": "nitration of the aromatic ring with nitric acid", "reaction_enthalpy_kj_per_mol": -125}
{"reaction": "OOc1ccccc1 + [H][H] -> Oc1ccccc1 + O", "type": "reduction of the hydroperoxide with hydrogen", "reaction_enthalpy_kj_per_mol": -333}
{"reaction": "OOc1ccccc1 + CSC -> Oc1ccccc1 + CS(C)=O", "type": "oxidation of dimethyl sulfide by the hydroperoxide", "reaction_enthalpy_kj_per_mol": -205}